**Calculated effects of one substituent (isolated molecules, 298.15 K, from a machine-learned potential, ±0.03 eV)**

Bond dissociation enthalpy:

substituent: molecule, product, bond dissociation enthalpy (eV)
dimethylamino: CN(C)c1ccc2nc(C3CC3)[nH]c2c1, CN(C)c1c[c]c2nc(C3CC3)[nH]c2c1 + [H], 4.940
tert-butyl: CC(C)(C)c1ccc2nc(C3CC3)[nH]c2c1, CC(C)(C)c1c[c]c2nc(C3CC3)[nH]c2c1 + [H], 4.945
cyclopropyl: c1cc2nc(C3CC3)[nH]c2cc1C1CC1, [c]1cc(C2CC2)cc2[nH]c(C3CC3)nc12 + [H], 4.951
methyl: Cc1ccc2nc(C3CC3)[nH]c2c1, Cc1c[c]c2nc(C3CC3)[nH]c2c1 + [H], 4.951
aminomethyl: NCc1ccc2nc(C3CC3)[nH]c2c1, NCc1c[c]c2nc(C3CC3)[nH]c2c1 + [H], 4.954
phenyl: c1ccc(-c2ccc3nc(C4CC4)[nH]c3c2)cc1, [c]1cc(-c2ccccc2)cc2[nH]c(C3CC3)nc12 + [H], 4.958
acetyl: CC(=O)c1ccc2nc(C3CC3)[nH]c2c1, CC(=O)c1c[c]c2nc(C3CC3)[nH]c2c1 + [H], 4.971
acetoxy: CC(=O)Oc1ccc2nc(C3CC3)[nH]c2c1, CC(=O)Oc1c[c]c2nc(C3CC3)[nH]c2c1 + [H], 4.973

vinyl: C=CCNC(=O)c1cccc(O)c1, [CH2]C=C + [NH]C(=O)c1cccc(O)c1, 3.460
dimethylamino: CN(C)CNC(=O)c1cccc(O)c1, [CH2]N(C)C + [NH]C(=O)c1cccc(O)c1, 3.867
acetamido: CC(=O)NCNC(=O)c1cccc(O)c1, [CH2]NC(C)=O + [NH]C(=O)c1cccc(O)c1, 4.019
H: CNC(=O)c1cccc(O)c1, [CH3] + [NH]C(=O)c1cccc(O)c1, 4.055
isopropyl: CC(C)CNC(=O)c1cccc(O)c1, [CH2]C(C)C + [NH]C(=O)c1cccc(O)c1, 4.147
trifluoromethyl: O=C(NCC(F)(F)F)c1cccc(O)c1, [NH]C(=O)c1cccc(O)c1 + [CH2]C(F)(F)F, 4.148
aminomethyl: NCCNC(=O)c1cccc(O)c1, [CH2]CN + [NH]C(=O)c1cccc(O)c1, 4.214
methylsulfonyl: CS(=O)(=O)CNC(=O)c1cccc(O)c1, [CH2]S(C)(=O)=O + [NH]C(=O)c1cccc(O)c1, 4.265

Hydrolysis of the C(=O)-O bond with O:

substituent: molecule, product, reaction enthalpy (eV)
dimethylamino: C#CCC(CN(C)C)OC(C)=O, C#CCC(O)CN(C)C + CC(=O)O, 0.030
acetyl: C#CCC(CC(C)=O)OC(C)=O, C#CCC(O)CC(C)=O + CC(=O)O, 0.031
cyanomethyl: C#CCC(CCC#N)OC(C)=O, C#CCC(O)CCC#N + CC(=O)O, 0.074
chloromethyl: C#CCC(CCCl)OC(C)=O, C#CCC(O)CCCl + CC(=O)O, 0.098
H: C#CCC(C)OC(C)=O, C#CCC(C)O + CC(=O)O, 0.110
tert-butyl: C#CCC(CC(C)(C)C)OC(C)=O, C#CCC(O)CC(C)(C)C + CC(=O)O, 0.143